Conformers, calculated (gas phase, atoms numbered as in the SMILES, hydrogens last, ±0.4 kJ/mol):

C#CC/C=C/O[Si](C)(C)C

conformer	shape	relative energy (kJ/mol)
1	C2-C3-C4-C5 0°; C4-C5-O6-Si7 -180°; C5-O6-Si7-C8 -61°	0.0
2	C2-C3-C4-C5 0°; C4-C5-O6-Si7 159°; C5-O6-Si7-C8 51°	0.3
3	C2-C3-C4-C5 -120°; C4-C5-O6-Si7 -11°; C5-O6-Si7-C8 -174°	1.9
4	C2-C3-C4-C5 0°; C4-C5-O6-Si7 0°; C5-O6-Si7-C8 -61°	2.2
5	C2-C3-C4-C5 121°; C4-C5-O6-Si7 160°; C5-O6-Si7-C8 -68°	2.8

C#CC/C=C\O[Si](C)(C)C

conformer	shape	relative energy (kJ/mol)
1	C2-C3-C4-C5 -127°; C4-C5-O6-Si7 173°; C5-O6-Si7-C8 61°	0.0
2	C2-C3-C4-C5 -123°; C4-C5-O6-Si7 173°; C5-O6-Si7-C8 -57°	0.1
3	C2-C3-C4-C5 130°; C4-C5-O6-Si7 178°; C5-O6-Si7-C8 -60°	0.1
4	C2-C3-C4-C5 126°; C4-C5-O6-Si7 172°; C5-O6-Si7-C8 -64°	0.2
5	C2-C3-C4-C5 -124°; C4-C5-O6-Si7 143°; C5-O6-Si7-C8 50°	0.2

CO[C@H](N)[C@@H](Cc1ncncc1/C=N\O)OCC(=O)c1nnco1

conformer	shape	relative energy (kJ/mol)
1	C1-O2-C3-N4 -63°; O2-C3-N4-H29 71°; O2-C3-C5-C6 -47°; C3-C5-C6-C7 -176°; C5-C6-C7-N8 42°; hydrogen bond N4-H···N21 2.20 Å	0.0
2	C1-O2-C3-N4 -68°; O2-C3-N4-H29 161°; O2-C3-C5-C6 -58°; C3-C5-C6-C7 -79°; C5-C6-C7-N8 102°	0.6
3	C1-O2-C3-N4 -84°; O2-C3-N4-H29 44°; O2-C3-C5-C6 171°; C3-C5-C6-C7 59°; C5-C6-C7-N8 -89°	5.1
4	C1-O2-C3-N4 -160°; O2-C3-N4-H29 -177°; O2-C3-C5-C6 61°; C3-C5-C6-C7 -150°; C5-C6-C7-N8 -1°	6.9
5	C1-O2-C3-N4 -69°; O2-C3-N4-H29 172°; O2-C3-C5-C6 174°; C3-C5-C6-C7 -89°; C5-C6-C7-N8 113°	11.9

C#CC[C@@H]1CC[C@@H](CC)CC1

conformer	shape	relative energy (kJ/mol)
1	C2-C3-C4-C5 -63°; C6-C7-C8-C9 -63°; C3 on C4 equatorial; C8 on C7 equatorial	0.0
2	C2-C3-C4-C5 -175°; C6-C7-C8-C9 -63°; C3 on C4 equatorial; C8 on C7 equatorial	0.0
3	C2-C3-C4-C5 62°; C6-C7-C8-C9 -63°; C3 on C4 equatorial; C8 on C7 equatorial	0.8
4	C2-C3-C4-C5 -63°; C6-C7-C8-C9 62°; C3 on C4 equatorial; C8 on C7 equatorial	3.6
5	C2-C3-C4-C5 -170°; C6-C7-C8-C9 -58°	25.4

C#C[C@]12CCCN[C@H]1Cc1c(csc1NC(C)=O)[C@@H]2OCC

conformer	shape	relative energy (kJ/mol)
1	S13-C14-N15-C16 1°; C14-N15-C16-C17 -179°; C11-C19-O20-C21 73°; C19-O20-C21-C22 178°; C2 on C3 axial; C19 on C3 equatorial; C9 on C8 axial	0.0
2	S13-C14-N15-C16 3°; C14-N15-C16-C17 178°; C11-C19-O20-C21 123°; C19-O20-C21-C22 -76°; C2 on C3 axial; C19 on C3 equatorial; C9 on C8 axial	9.5
3	S13-C14-N15-C16 -4°; C14-N15-C16-C17 -178°; C11-C19-O20-C21 92°; C19-O20-C21-C22 96°; C2 on C3 equatorial; C19 on C3 axial; C9 on C8 equatorial	12.1
4	S13-C14-N15-C16 0°; C14-N15-C16-C17 -178°; C11-C19-O20-C21 69°; C19-O20-C21-C22 176°	18.8
5	S13-C14-N15-C16 1°; C14-N15-C16-C17 178°; C11-C19-O20-C21 70°; C19-O20-C21-C22 76°	23.7

C#C[C@]12CCCN[C@@H]1Cc1c(csc1NC(C)=O)[C@@H]2OCC

conformer	shape	relative energy (kJ/mol)
1	S13-C14-N15-C16 -4°; C14-N15-C16-C17 -179°; C11-C19-O20-C21 100°; C19-O20-C21-C22 -178°; C2 on C3 axial; C19 on C3 equatorial; C9 on C8 equatorial	0.0
2	S13-C14-N15-C16 -2°; C14-N15-C16-C17 178°; C11-C19-O20-C21 100°; C19-O20-C21-C22 -176°; C2 on C3 axial; C19 on C3 equatorial; C9 on C8 equatorial	0.1
3	S13-C14-N15-C16 -4°; C14-N15-C16-C17 -177°; C11-C19-O20-C21 -65°; C19-O20-C21-C22 159°; C2 on C3 axial; C19 on C3 equatorial; C9 on C8 equatorial	1.0
4	S13-C14-N15-C16 -1°; C14-N15-C16-C17 177°; C11-C19-O20-C21 94°; C19-O20-C21-C22 86°; C2 on C3 axial; C19 on C3 equatorial; C9 on C8 equatorial	3.4